**Acidities (computed, isolated molecules, 298.15 K, ±2 kJ/mol)**

**CC(=O)CC1CC1Oc1ccccc1**

ion formed                  atom  deprotonation enthalpy (kJ/mol)
CC(=O)[CH-]C1CC1Oc1ccccc1   C     1490.0
[CH2-]C(=O)CC1CC1Oc1ccccc1  C     1505.0

**CCCCC(C)C=O**

ion formed      atom  deprotonation enthalpy (kJ/mol)
CCCC[C-](C)C=O  C     1518.3

**C=Cc1cc(C#N)c(C(C)=O)o1**

ion formed                    atom  deprotonation enthalpy (kJ/mol)
C=Cc1cc(C#N)c(C([CH2-])=O)o1  C     1466.5

**C#Cc1nccnn1**

ion formed      atom  deprotonation enthalpy (kJ/mol)
[C-]#Cc1nccnn1  C     1513.6

**COP(=O)(O)OCc1ccc([N+](=O)[O-])cc1**

ion formed                             atom  deprotonation enthalpy (kJ/mol)
COP(=O)([O-])OCc1ccc([N+](=O)[O-])cc1  O     1337.4

**C=CN(C)CC(=O)O**

ion formed          atom  deprotonation enthalpy (kJ/mol)
C=CN(C)CC(=O)[O-]   O     1418.0
C=CN(C)[CH-]C(=O)O  C     1508.0